# Conformers, calculated (isolated molecules, atoms numbered as in the SMILES, hydrogens last, ±0.004 eV)

## CCC/C=C/C(=O)CC(C)C

conformer  shape                                                                                        ΔE (eV)
1          C1-C2-C3-C4 179°; C2-C3-C4-C5 119°; C4-C5-C6-O7 -178°; C5-C6-C8-C9 172°; C6-C8-C9-C10 -70°   0.000
2          C1-C2-C3-C4 -64°; C2-C3-C4-C5 121°; C4-C5-C6-O7 -178°; C5-C6-C8-C9 173°; C6-C8-C9-C10 -70°   0.003
3          C1-C2-C3-C4 64°; C2-C3-C4-C5 -118°; C4-C5-C6-O7 -178°; C5-C6-C8-C9 172°; C6-C8-C9-C10 -70°   0.003
4          C1-C2-C3-C4 -180°; C2-C3-C4-C5 -1°; C4-C5-C6-O7 177°; C5-C6-C8-C9 -173°; C6-C8-C9-C10 -167°  0.009
5          C1-C2-C3-C4 -65°; C2-C3-C4-C5 122°; C4-C5-C6-O7 -1°; C5-C6-C8-C9 -171°; C6-C8-C9-C10 69°     0.009

## CCC/C=C\C(=O)CC(C)C

conformer  shape                                                                                        ΔE (eV)
1          C1-C2-C3-C4 -178°; C2-C3-C4-C5 -92°; C4-C5-C6-O7 22°; C5-C6-C8-C9 67°; C6-C8-C9-C10 -177°    0.000
2          C1-C2-C3-C4 -180°; C2-C3-C4-C5 88°; C4-C5-C6-O7 -12°; C5-C6-C8-C9 75°; C6-C8-C9-C10 64°      0.012
3          C1-C2-C3-C4 -67°; C2-C3-C4-C5 106°; C4-C5-C6-O7 1°; C5-C6-C8-C9 71°; C6-C8-C9-C10 60°        0.015
4          C1-C2-C3-C4 -180°; C2-C3-C4-C5 -137°; C4-C5-C6-O7 -18°; C5-C6-C8-C9 173°; C6-C8-C9-C10 -70°  0.016
5          C1-C2-C3-C4 67°; C2-C3-C4-C5 -109°; C4-C5-C6-O7 17°; C5-C6-C8-C9 66°; C6-C8-C9-C10 60°       0.016

## C1CC[C@@H]2CN[C@@H]3CN[C@@H](O[C@@H]4CCSC4)[C@]23CNC1

conformer  shape                                        ΔE (eV)
1          N9-C10-O11-C12 -75°; C10-O11-C12-C13 -69°    0.000
2          N9-C10-O11-C12 -107°; C10-O11-C12-C13 172°   0.030
3          N9-C10-O11-C12 -121°; C10-O11-C12-C13 -167°  0.062
4          N9-C10-O11-C12 -70°; C10-O11-C12-C13 -76°    0.118
5          N9-C10-O11-C12 -65°; C10-O11-C12-C13 -145°   0.124

## C1CC[C@@H]2CN[C@@H]3CN[C@H](O[C@H]4CCSC4)[C@@]23CNC1

conformer  shape                                                                       ΔE (eV)
1          N9-C10-O11-C12 91°; C10-O11-C12-C13 -178°                                   0.000
2          N9-C10-O11-C12 74°; C10-O11-C12-C13 97°                                     0.056
3          N9-C10-O11-C12 159°; C10-O11-C12-C13 168°                                   0.059
4          N9-C10-O11-C12 88°; C10-O11-C12-C13 172°; hydrogen bond N19-H···O11 2.06 Å  0.084
5          N9-C10-O11-C12 61°; C10-O11-C12-C13 71°; hydrogen bond N19-H···O11 2.05 Å   0.085

## CP(C)c1cnc(CO)cn1

conformer  shape                                                                               ΔE (eV)
1          C1-P2-C4-C5 129°; N6-C7-C8-O9 1°; C7-C8-O9-H21 -1°; hydrogen bond O9-H···N6 2.00 Å  0.000
2          C1-P2-C4-C5 126°; N6-C7-C8-O9 179°; C7-C8-O9-H21 180°                               0.072
3          C1-P2-C4-C5 173°; N6-C7-C8-O9 -179°; C7-C8-O9-H21 -179°                             0.102

## COC(=O)OCC1CC1

conformer  shape                                                                   ΔE (eV)
1          C1-O2-C3-O4 1°; O2-C3-O5-C6 -177°; C3-O5-C6-C7 93°; O5-C6-C7-C8 -86°    0.000
2          C1-O2-C3-O4 0°; O2-C3-O5-C6 -179°; C3-O5-C6-C7 78°; O5-C6-C7-C8 77°     0.003
3          C1-O2-C3-O4 0°; O2-C3-O5-C6 -179°; C3-O5-C6-C7 -180°; O5-C6-C7-C8 153°  0.015
4          C1-O2-C3-O4 0°; O2-C3-O5-C6 -180°; C3-O5-C6-C7 -180°; O5-C6-C7-C8 36°   0.048
5          C1-O2-C3-O4 0°; O2-C3-O5-C6 177°; C3-O5-C6-C7 -102°; O5-C6-C7-C8 36°    0.069